Computed acidities (isolated molecules, 298.15 K, machine-learned potential, ±0.02 eV):

**C#Cc1ccccc1SC**

ion formed,atom,deprotonation enthalpy (eV)
[C-]#Cc1ccccc1SC,C,15.885

**C#Cc1ccccc1[N+](=O)[O-]**

ion formed,atom,deprotonation enthalpy (eV)
[C-]#Cc1ccccc1[N+](=O)[O-],C,15.735

**C=Cc1ccccc1C(C)=O**

ion formed,atom,deprotonation enthalpy (eV)
C=Cc1ccccc1C([CH2-])=O,C,15.600